Calculated positions (Å) and forces (kcal/mol/Å, ±0.2), a distorted molecule. Atoms in the order of the SMILES, hydrogens last

## O[C@@H](/C=C/[C@H]1CO1)c1ccc(Cl)cc1

Energy above the relaxed shape: 27.6 kcal/mol

{"atoms": ["O", "C", "C", "C", "C", "C", "O", "C", "C", "C", "C", "Cl", "C", "C", "H", "H", "H", "H", "H", "H", "H", "H", "H", "H", "H"],
 "positions": [[0.085, -2.357, -0.137], [0.709, -1.246, -0.433], [-0.045, -0.35, -1.402], [-1.16, -0.817, -1.896], [-2.005, 0.031, -2.844], [-2.562, 1.313, -2.444], [-1.354, 1.241, -3.259], [0.956, -0.387, 0.807], [2.302, 0.03, 1.182], [2.498, 0.715, 2.319], [1.404, 1.059, 3.049], [1.581, 1.928, 4.598], [0.1, 0.643, 2.836], [-0.074, -0.1, 1.613], [0.536, -2.947, 0.497], [1.734, -1.494, -0.838], [0.421, 0.475, -1.738], [-1.657, -1.69, -1.578], [-2.526, -0.474, -3.71], [-2.272, 1.699, -1.467], [-3.38, 1.749, -3.02], [3.11, -0.276, 0.543], [3.422, 1.068, 2.688], [-0.717, 0.825, 3.497], [-1.084, -0.481, 1.384]],
 "forces": [[-62.9, -96.1, 20.4], [85.9, 86.5, -5.9], [2.5, -98.8, 32.8], [-62.1, 41.7, -40.0], [16.4, -21.6, -21.7], [21.0, 20.2, -7.3], [-12.5, -7.4, -0.1], [75.1, -1.9, -10.3], [-46.6, -37.3, -46.7], [6.3, 20.0, 9.8], [-53.7, 13.9, 69.4], [9.8, -3.1, -14.2], [23.9, -24.1, -61.3], [-54.5, 18.9, 57.4], [-2.5, 22.3, -13.8], [-15.9, 12.9, -1.8], [30.5, 64.6, -21.4], [0.1, -24.8, 10.3], [14.9, 7.1, 27.4], [-16.6, -2.6, -1.1], [-0.2, -3.9, 13.8], [6.1, 0.3, -2.4], [24.4, 1.9, 0.0], [-3.6, 5.7, 6.8], [14.2, 5.7, 0.2]]}

Bond to hydrogen, length, relaxed length, force on H away from its neighbour:
O1–H15 0.976 0.959 -23.6
C2–H16 1.130 1.096 -16.6
C3–H17 1.005 1.083 74.3
C4–H18 1.054 1.082 23.6
C5–H19 1.130 1.085 -31.0
C6–H20 1.090 1.082 -6.3
C6–H21 1.091 1.083 -8.7
C9–H22 1.075 1.082 5.9
C10–H23 1.056 1.080 22.0
C13–H24 1.067 1.080 7.9
C14–H25 1.103 1.081 -15.0